Calculated reaction thermochemistry (gas phase, 298.15 K, machine-learned potential, ±2 kJ/mol)

reaction: type; reaction enthalpy (kJ/mol); Gibbs energy of reaction (kJ/mol); log10 K
C#CC1=CC(CC#N)C1 + O -> C#CC1CC(CC#N)C1O: addition of water to the C=C bond; -56; -8; 1.4
C#CC1=CCC1 + Cl -> C#CC1CCC1Cl: addition of hydrogen chloride to the C=C bond; -69; -24; 4.2
C#CC1C=CC1 + O -> C#CC1CC(O)C1: addition of water to the C=C bond; -67; -20; 3.5
C#CCC1=CC(Cl)C1 + C -> C#C + CCC1=CC(Cl)C1: exchange of groups with methane; 23; 23; -4.0